**Conformers (calculated, gas phase, atoms numbered as in the SMILES, hydrogens last, machine-learned potential, ±0.4 kJ/mol)**

C1CO[C@H]2CNC[C@H]3C[C@@]32C1

conformer: shape | ΔE (kJ/mol)
1: differs in other angles | 0.00
2: differs in other angles | 5.04

C1CO[C@H]2CNC[C@@H]3C[C@@]32C1

1: differs in other angles | 0.00
2: differs in other angles | 13.85
3: differs in other angles | 18.10
4: differs in other angles | 26.42